## Geometry, computed (isolated molecules, Å, at the energy minimum)

16
C4H9NOS
H -1.1242 2.2747 0.6878
O -2.3523 0.9120 -0.1402
S 0.9013 0.2336 1.4459
H -1.0501 0.7173 2.6696
H 0.8011 0.6583 -2.6204
H -0.5935 -0.6193 -1.1078
C 0.4923 -0.7440 -1.1682
C -1.5142 1.2418 0.6623
H 2.1156 -1.2580 0.1384
H 0.5674 -1.9760 0.6039
H 1.0752 1.2048 -1.1126
H 0.6804 -1.6037 -1.8138
C 1.0424 -1.0799 0.2056
H -1.3407 -0.6790 1.6046
C -0.8942 0.3116 1.6690
N 1.1935 0.4060 -1.7239

Structure: NCCSCC=O

14
C3H8ClNS
H 0.5386 0.3627 -1.8572
N 0.9136 0.7529 1.7535
H -0.7828 1.2124 -2.6857
H 0.6787 1.5689 1.2020
H -0.9996 -1.4883 0.0754
C -0.5371 0.4209 -1.9854
H -1.4030 -0.4910 1.4813
C 0.6792 -0.4512 0.9681
Cl -1.0360 -1.1286 -2.7348
H 0.9212 -1.3173 1.5859
H 1.2992 -0.5239 0.0657
C -0.7851 -0.5505 0.5863
S -1.3762 0.8017 -0.4593
H 1.8892 0.8313 2.0042

Structure: NCCSCCl

14
C3H8FNS
S 0.0063 0.0472 -1.7825
C 1.4104 -0.8857 -1.2140
H 0.5937 1.5630 -0.0251
H 2.0178 -0.2844 -0.5417
F 1.0625 -2.0525 -0.5380
H 1.9759 -1.1869 -2.0918
H -0.1265 -1.2323 0.9932
C -0.3471 1.1500 -0.3886
N -0.2977 -0.3855 1.5202
H -2.0455 0.0851 0.3581
H -0.9228 1.9586 -0.8399
H -0.7708 -0.6588 2.3698
H -1.4267 1.3468 1.4237
C -1.1295 0.5354 0.7567

Structure: NCCSCF

18
C4H8F3NOS
O 0.9826 0.0798 -1.0956
F 1.6132 0.0174 -3.2311
H 0.5035 -1.7655 -1.9132
H 1.1902 0.0248 1.9542
S -0.0256 -1.8833 0.3687
H 0.7163 1.3509 2.7661
C -0.7411 0.5417 1.5916
H -0.8875 -0.7147 -1.5253
C 1.1360 0.7697 -2.2331
H -1.4946 -1.4012 2.1117
N 0.4176 0.4335 2.4659
C 0.0929 -1.0569 -1.1975
H -0.5579 1.1230 0.6822
F 1.9843 1.7559 -2.0112
H -1.5393 1.0421 2.1427
H -2.1325 -0.7745 0.5845
C -1.2433 -0.8404 1.2118
F -0.0149 1.2976 -2.6724

Structure: NCCSCOC(F)(F)F

15
C3H9NS2
H -1.2883 -2.0667 1.9795
S -0.7257 1.3015 -0.2526
H 0.1538 -0.4573 -1.5952
C 1.0032 1.6321 0.1282
H -1.5560 -0.4961 1.6383
H 1.3827 0.9243 0.8629
H 1.0245 2.6231 0.5737
C -0.3573 -1.4136 0.2782
H 1.5412 2.4565 -2.0187
S 2.1594 1.5420 -1.2634
C -0.6186 -0.4090 -0.8282
H -1.5854 -0.6104 -1.2877
H 0.6191 -1.2063 0.7338
N -1.4634 -1.4164 1.2262
H -0.2894 -2.4038 -0.1750

Structure: NCCSCS

24
C9H13NS
H -1.8096 -3.0302 -2.1551
H -0.7953 1.8868 0.1152
H 0.7575 -0.7230 2.7778
C 0.1289 0.2705 -1.6990
H 1.7098 1.5255 3.7857
H 0.4650 2.2472 3.0409
C 0.6001 -0.1546 1.8598
H 1.3574 -0.3979 -3.3269
C 1.5431 1.0449 1.8142
H -2.4117 1.1955 0.1500
C -1.3504 0.9548 0.2120
N 1.4353 1.9792 2.9236
C 0.5149 -0.6286 -2.6904
C -0.9518 -0.0092 -0.8671
S -1.1511 0.2879 1.8905
H 1.3819 1.5965 0.8867
C -1.6434 -1.2096 -1.0404
H -2.4725 -1.4418 -0.3848
H 0.1174 -2.5192 -3.6239
H 0.7779 -0.8240 1.0161
H 2.5690 0.6747 1.7754
C -0.1808 -1.8183 -2.8575
C -1.2639 -2.1056 -2.0296
H 0.6722 1.1986 -1.5730

Structure: NCCSCc1ccccc1